Calculated conformers (gas phase, atoms numbered as in the SMILES, hydrogens last, machine-learned potential, ±0.4 kJ/mol):

**COCc1cccc(/C=C\[S@](C)=O)c1**

conformer: shape | relative energy (kJ/mol)
- 1: C1-O2-C3-C4 -68°; O2-C3-C4-C5 -67°; C7-C8-C9-C10 143°; C9-C10-S11-C12 -154° | 0.0
- 2: C1-O2-C3-C4 69°; O2-C3-C4-C5 46°; C7-C8-C9-C10 145°; C9-C10-S11-C12 -153° | 0.9
- 3: C1-O2-C3-C4 -178°; O2-C3-C4-C5 16°; C7-C8-C9-C10 144°; C9-C10-S11-C12 -153° | 2.0
- 4: C1-O2-C3-C4 69°; O2-C3-C4-C5 -134°; C7-C8-C9-C10 -38°; C9-C10-S11-C12 -152° | 2.4
- 5: C1-O2-C3-C4 74°; O2-C3-C4-C5 -157°; C7-C8-C9-C10 150°; C9-C10-S11-C12 -70° | 3.5

**C1CC[C@H]2OCOC[C@H]2OC1**

- 1: C3 on C4 equatorial; O10 on C9 axial | 0.0
- 2: C3 on C4 axial; O10 on C9 equatorial | 1.0
- 3: C3 on C4 equatorial; O10 on C9 axial | 4.4
- 4: differs in other angles | 4.8
- 5: differs in other angles | 9.9